# Geometry, computed (isolated molecules, Å, at the energy minimum)

21
C9H10O2
H 0.0637 -3.1083 0.4729
C -0.2391 0.7570 0.8057
C -0.8675 2.8599 1.7743
C 0.4245 -3.2525 -1.7174
H -0.0802 -0.6115 -1.3173
H -1.9153 1.0010 2.1043
C 0.1967 3.4805 1.1246
H 0.3644 4.5406 1.2452
C 1.0447 2.7254 0.3260
H 1.3378 -3.8372 -1.6246
H -1.4270 -3.7365 -2.0317
C -0.1223 -1.2288 -0.4267
H 1.5186 0.7681 -0.4324
C 0.1228 -2.5367 -0.4440
H 1.8807 3.1953 -0.1723
H 0.5712 -2.5289 -2.5253
C -1.0909 1.5002 1.6162
H -1.5315 3.4385 2.4006
O -0.5044 -0.5878 0.7161
C 0.8386 1.3572 0.1655
O -0.5853 -4.1956 -2.0597

Structure: OC/C=C/Oc1ccccc1

21
C9H10O2
H -1.5582 3.2933 2.7562
H 0.8142 -3.4221 -0.7984
H 0.2683 -0.4646 1.7965
H 3.2230 -1.7303 -1.1131
H -2.1660 3.5982 0.3723
O -0.3205 -0.3043 -0.8298
H -1.5749 1.8498 -1.2909
C -0.2845 0.4115 1.4903
O 3.0106 -2.1937 -1.9256
H 1.4309 -2.4968 -3.1254
H -0.3493 1.2519 3.4570
H 1.4739 -0.8778 -2.4262
C -0.6259 1.3903 2.4215
C -0.6414 0.5921 0.1594
C 1.6402 -1.9350 -2.2168
C -1.3014 2.5373 2.0289
C 0.7492 -2.3876 -1.1065
C -0.1069 -1.6039 -0.4537
H -0.7241 -1.9553 0.3637
C -1.6409 2.7083 0.6886
C -1.3163 1.7388 -0.2481

Structure: OC/C=C\Oc1ccccc1

13
C5H6O2
O 1.9874 -0.9741 1.1575
O 1.6110 0.0566 2.1005
C -1.4991 1.1653 -1.1076
H -2.4084 2.7245 -2.4823
H 1.0975 -2.3144 0.0060
H -1.5534 -0.0801 0.6374
C 0.7849 -1.4133 0.5354
H 1.7823 0.8530 1.5838
C -1.9853 1.9963 -1.8362
C -0.9537 0.1892 -0.2241
C 0.2355 -0.3975 -0.4091
H 0.8470 -0.1258 -1.2611
H 0.0543 -1.6797 1.3000

Structure: C#C/C=C/COO

16
C6H8O2
H -2.3178 0.8332 -0.7949
C 2.1185 -1.6466 -0.8430
H -0.3225 -2.2776 1.1348
H 1.4300 0.6585 -0.9124
O 1.1952 1.5906 -0.7849
O 0.6679 1.5386 0.5636
C -0.7331 1.7116 0.4505
H 0.2487 -0.6640 1.5466
H 2.9710 -1.7842 -1.4609
C -1.1677 -0.7333 -0.0746
C -0.0229 -1.3153 0.7187
C -1.4659 0.5617 -0.1836
H -1.0531 1.8592 1.4851
H -0.9365 2.6306 -0.1004
H -1.7712 -1.4462 -0.6218
C 1.1593 -1.5167 -0.1229

Structure: C#CC/C=C\COO

15
C5H8O2
C 1.2027 -0.4500 -0.2706
H 1.4484 -0.3771 -2.3940
H -1.5256 0.0172 -0.1958
H 2.2514 -0.6556 -0.0947
O 0.3356 2.2388 -0.9110
O 1.2552 1.4803 -1.7290
H -1.5031 -1.1628 2.6315
H 0.7139 -1.0800 1.6570
H 0.7846 2.2188 -0.0563
C -1.1026 -0.4330 0.6917
H -0.1924 0.0219 -1.8568
C 0.3309 -0.6766 0.7256
C -1.9010 -0.7238 1.7261
H -2.9625 -0.5302 1.6905
C 0.8647 0.1122 -1.6141

Structure: C=C/C=C\COO

18
C6H10O2
C 2.3222 0.4722 -0.5873
C 0.1231 0.6077 0.5614
C 1.3089 0.0182 0.4102
C -0.9316 0.1653 1.5225
O 1.3660 -0.5642 -2.4108
H 0.8672 -1.2596 -1.9640
O 2.5586 -0.5098 -1.5942
H -3.0396 -0.4675 1.5406
H -0.5558 -0.6625 2.1293
H 3.3071 0.5967 -0.1352
H 1.5623 -0.8544 1.0041
H -1.1497 0.9775 2.2227
H -0.1116 1.4689 -0.0575
H -3.3769 -0.6555 -0.8418
C -2.2209 -0.2458 0.8654
H -1.6316 -0.1417 -1.1600
C -2.4177 -0.3541 -0.4476
H 2.0198 1.4086 -1.0578

Structure: C=CC/C=C/COO